**Reaction enthalpies from bond strengths, computed (isolated molecules, 298.15 K, bond dissociation enthalpies in kJ/mol, ±2 kJ/mol)**

CC1CC(=O)N(C)C1 + S (hydrogen sulfide) -> CS (methanethiol) + CC1CNC(=O)C1; broken C-N in CC1CC(=O)N(C)C1 392.8, S-H in S (hydrogen sulfide) 380.5; formed C-S in CS (methanethiol) 311.1, N-H in CC1CNC(=O)C1 452.0; ΔH 773.3 - 763.1 = 10.2 kJ/mol

N#Cc1cc(N)[nH]n1 + O (water) -> N#Cc1cc(O)[nH]n1 + N (ammonia); broken C-N in N#Cc1cc(N)[nH]n1 461.0, O-H in O (water) 496.4; formed C-O in N#Cc1cc(O)[nH]n1 488.0, N-H in N (ammonia) 448.6; ΔH 957.4 - 936.6 = 20.8 kJ/mol

O=CCC(O)=C[N+](=O)[O-] + C (methane) -> CC(O)=C[N+](=O)[O-] + CC=O (acetaldehyde); broken C-C in O=CCC(O)=C[N+](=O)[O-] 402.7, C-H in C (methane) 438.0; formed C-C in CC(O)=C[N+](=O)[O-] 447.5, C-H in CC=O (acetaldehyde) 398.6; ΔH 840.7 - 846.1 = -5.4 kJ/mol